# Vibrations (computed, gas phase, harmonic)

## CC(=O)Nc1cc2ccc(CO)cc2o1, C11H11NO3

Vibrational wavenumbers, cm⁻¹: 14, 31, 47, 73, 103, 122, 184, 222, 242, 295, 310, 333, 364, 399, 442, 460, 478, 520, 575, 612, 632, 664, 673, 757, 763, 781, 810, 843, 858, 879, 945, 971, 973, 987, 1000, 1032, 1058, 1066, 1136, 1158, 1177, 1207, 1223, 1247, 1298, 1302, 1330, 1358, 1388, 1408, 1423, 1472, 1479, 1498, 1516, 1529, 1563, 1629, 1658, 1673, 1770, 3021, 3058, 3092, 3138, 3159, 3186, 3195, 3202, 3302, 3652, 3831
Zero-point energy: 128.4 kcal/mol
Entropy at 298.15 K (vibrations below 60 cm^-1 counted as 60): 492.4 J/(mol K)
Rotational constants (GHz): 2.387, 0.245, 0.226

## CC(C)C/C(O)=C/CF, C7H13FO

Vibrational wavenumbers, cm⁻¹: 45, 55, 73, 120, 216, 218, 235, 257, 305, 372, 399, 416, 457, 574, 647, 730, 734, 842, 866, 893, 935, 963, 977, 980, 1040, 1089, 1130, 1155, 1191, 1203, 1254, 1273, 1314, 1362, 1375, 1388, 1391, 1408, 1423, 1439, 1474, 1493, 1500, 1511, 1515, 1519, 1731, 3024, 3026, 3030, 3049, 3053, 3084, 3096, 3103, 3111, 3117, 3126, 3212, 3772
Zero-point energy: 120.5 kcal/mol
Entropy at 298.15 K (vibrations below 60 cm^-1 counted as 60): 425.6 J/(mol K)
Rotational constants (GHz): 3.454, 0.754, 0.737